## Vibrations of O=C(N[C@@H]1CCC[C@@H]2CCNC[C@@H]21)c1cc2c(nn1)CCCCC2, C19H28N4O (computed, gas phase, harmonic)

Vibrational wavenumbers, cm⁻¹: 15, 18, 43, 50, 50, 77, 110, 128, 157, 174, 182, 202, 232, 247, 276, 299, 318, 339, 346, 352, 365, 385, 388, 400, 441, 455, 462, 499, 520, 527, 564, 591, 598, 612, 624, 647, 681, 750, 768, 773, 781, 798, 809, 813, 823, 845, 857, 868, 886, 907, 920, 929, 952, 964, 969, 983, 992, 1006, 1011, 1018, 1045, 1048, 1068, 1082, 1092, 1098, 1114, 1120, 1143, 1154, 1158, 1166, 1170, 1181, 1185, 1200, 1208, 1221, 1229, 1244, 1263, 1265, 1274, 1290, 1298, 1303, 1304, 1311, 1333, 1340, 1347, 1347, 1354, 1370, 1374, 1374, 1380, 1387, 1387, 1400, 1403, 1406, 1411, 1428, 1439, 1451, 1481, 1482, 1489, 1492, 1494, 1496, 1500, 1504, 1505, 1513, 1517, 1521, 1568, 1587, 1644, 1736, 2944, 2945, 3003, 3020, 3025, 3031, 3034, 3035, 3037, 3039, 3042, 3047, 3049, 3050, 3072, 3075, 3078, 3079, 3080, 3083, 3084, 3085, 3089, 3103, 3120, 3204, 3536, 3584
Zero-point energy: 1209 kJ/mol
Entropy at 298.15 K (vibrations below 60 cm^-1 counted as 60): 622.2 J/(mol K)
Rotational constants (GHz): 0.580, 0.095, 0.092